A relaxed molecule, computed positions (Å). Atoms in no particular order

H1: at (-2.163, -0.729, -2.034)
H2: at (-0.149, -1.391, -1.178)
O3: at (0.918, -1.613, 2.884)
H4: at (-0.013, -1.167, -2.931)
O5: at (-1.493, -0.043, -2.005)
H6: at (-1.079, 0.736, 1.662)
C7: at (-0.201, -0.656, -1.984)
H8: at (-0.851, -1.493, 4.289)
O9: at (-1.051, -0.832, 3.615)
C10: at (-0.015, -0.861, 2.748)
H11: at (0.770, 1.156, -2.582)
H12: at (-1.187, 1.486, -0.857)
C13: at (-0.192, 0.119, 1.660)
O14: at (-0.489, 1.989, -0.420)
C15: at (0.828, 0.432, -1.769)
H16: at (1.515, 1.872, -0.351)
C17: at (0.741, 0.235, 0.716)
C18: at (0.669, 1.184, -0.443)
H19: at (1.619, -0.401, 0.781)
H20: at (1.819, -0.025, -1.801)

Bonds of each atom but hydrogen, with their lengths:
O3: C10 1.206
O5: H1 0.959, C7 1.430
C7: H2 1.092, H4 1.092, O5 1.430, C15 1.513
O9: H8 0.965, C10 1.351
C10: O3 1.206, O9 1.351, C13 1.475
C13: H6 1.080, C10 1.475, C17 1.332
O14: H12 0.965, C18 1.411
C15: C7 1.513, H11 1.090, C18 1.533, H20 1.092
C17: C13 1.332, C18 1.500, H19 1.086
C18: O14 1.411, C15 1.533, H16 1.094, C17 1.500

Double bonds: O3=C10, C13=C17

C18 [C@H]: H16, O14, C15 anticlockwise seen from C17
C13=C17 E: C10 and C18 on opposite sides

SMILES: O=C(O)/C=C/[C@H](O)CCO

Atoms in the order of the SMILES: O3, C10, O9, C13, C17, C18, O14, C15, C7, O5